## Conformers, calculated (isolated molecules, atoms numbered as in the SMILES, hydrogens last, ±0.1 kcal/mol)

### N#C[C@@H]1NC[C@@H]2C[C@H](C=O)C[C@H]2N1

conformer: shape, relative energy (kcal/mol)
- 1: C7-C8-C9-O10 0°; C2 on C3 axial; C7 on C6 equatorial; C11 on C12 equatorial, 0.00
- 2: C7-C8-C9-O10 114°; C2 on C3 axial; C7 on C6 equatorial; C11 on C12 equatorial, 0.31
- 3: C7-C8-C9-O10 -123°; C2 on C3 axial; C7 on C6 equatorial; C11 on C12 equatorial, 0.50
- 4: C7-C8-C9-O10 115°; C2 on C3 axial; C7 on C6 equatorial; C11 on C12 equatorial, 0.98
- 5: C7-C8-C9-O10 -3°, 5.52

### N#C[C@@H]1NC[C@H]2C[C@@H](C=O)C[C@@H]2N1

- 1: C7-C8-C9-O10 117°; C2 on C3 equatorial; C7 on C6 equatorial; C11 on C12 equatorial, 0.00
- 2: C7-C8-C9-O10 5°; C2 on C3 equatorial; C7 on C6 equatorial; C11 on C12 equatorial, 0.03
- 3: C7-C8-C9-O10 4°; C2 on C3 equatorial; C7 on C6 equatorial; C11 on C12 equatorial, 0.22
- 4: C7-C8-C9-O10 -114°; C2 on C3 equatorial; C7 on C6 equatorial; C11 on C12 equatorial, 0.94
- 5: C7-C8-C9-O10 118°; C2 on C3 equatorial; C7 on C6 equatorial; C11 on C12 equatorial, 2.39

### N#C[C@@H]1NCC[C@@H](B(O)O)[C@@H]1NN

- 1: C6-C7-B8-O9 151°; C7-B8-O9-H21 1°; C7-B8-O10-H22 -178°; C7-C11-N12-N13 -179°; C11-N12-N13-H25 96°; C2 on C3 axial; B8 on C7 equatorial; N12 on C11 equatorial, 0.00
- 2: C6-C7-B8-O9 64°; C7-B8-O9-H21 -172°; C7-B8-O10-H22 -13°; C7-C11-N12-N13 52°; C11-N12-N13-H25 84°; C2 on C3 axial; B8 on C7 equatorial; N12 on C11 equatorial, 5.69
- 3: C6-C7-B8-O9 -70°; C7-B8-O9-H21 -4°; C7-B8-O10-H22 -178°; C7-C11-N12-N13 170°; C11-N12-N13-H25 -30°; C2 on C3 axial; B8 on C7 equatorial; N12 on C11 equatorial, 6.46
- 4: C6-C7-B8-O9 59°; C7-B8-O9-H21 178°; C7-B8-O10-H22 -180°; C7-C11-N12-N13 -178°; C11-N12-N13-H25 97°; C2 on C3 axial; B8 on C7 equatorial; N12 on C11 equatorial, 8.59
- 5: C6-C7-B8-O9 53°; C7-B8-O9-H21 179°; C7-B8-O10-H22 176°; C7-C11-N12-N13 54°; C11-N12-N13-H25 141°; C2 on C3 axial; B8 on C7 equatorial; N12 on C11 equatorial, 9.90

### N#C[C@@H]1NCC[C@H](B(O)O)[C@@H]1NN

- 1: C6-C7-B8-O9 -158°; C7-B8-O9-H21 13°; C7-B8-O10-H22 177°; C7-C11-N12-N13 174°; C11-N12-N13-H25 -87°; C2 on C3 axial; B8 on C7 axial; N12 on C11 equatorial, 0.00
- 2: C6-C7-B8-O9 88°; C7-B8-O9-H21 4°; C7-B8-O10-H22 -3°; C7-C11-N12-N13 152°; C11-N12-N13-H25 -154°; C2 on C3 equatorial; B8 on C7 equatorial; N12 on C11 axial, 2.16
- 3: C6-C7-B8-O9 8°; C7-B8-O9-H21 -7°; C7-B8-O10-H22 -179°; C7-C11-N12-N13 58°; C11-N12-N13-H25 -94°; C2 on C3 axial; B8 on C7 axial; N12 on C11 equatorial; hydrogen bond N12-H···O10 2.30 Å, 2.59
- 4: C6-C7-B8-O9 -2°; C7-B8-O9-H21 -5°; C7-B8-O10-H22 178°; C7-C11-N12-N13 151°; C11-N12-N13-H25 -151°; C2 on C3 equatorial; B8 on C7 equatorial; N12 on C11 axial, 3.59

### N#C[C@@H]1NCC[C@H](B(O)O)[C@H]1NN

- 1: C6-C7-B8-O9 -64°; C7-B8-O9-H21 173°; C7-B8-O10-H22 14°; C7-C11-N12-N13 -55°; C11-N12-N13-H25 -83°; C2 on C3 equatorial; B8 on C7 equatorial; N12 on C11 equatorial, 0.00
- 2: C6-C7-B8-O9 -4°; C7-B8-O9-H21 0°; C7-B8-O10-H22 -179°; C7-C11-N12-N13 50°; C11-N12-N13-H25 -95°; C2 on C3 equatorial; B8 on C7 equatorial; N12 on C11 equatorial, 2.12
- 3: C6-C7-B8-O9 115°; C7-B8-O9-H21 -179°; C7-B8-O10-H22 -178°; C7-C11-N12-N13 72°; C11-N12-N13-H25 99°; C2 on C3 equatorial; B8 on C7 equatorial; N12 on C11 equatorial, 3.33
- 4: C6-C7-B8-O9 118°; C7-B8-O9-H21 -180°; C7-B8-O10-H22 -178°; C7-C11-N12-N13 72°; C11-N12-N13-H25 -142°; C2 on C3 equatorial; B8 on C7 equatorial; N12 on C11 equatorial, 3.63
- 5: C6-C7-B8-O9 -58°; C7-B8-O9-H21 -179°; C7-B8-O10-H22 179°; C7-C11-N12-N13 -146°; C11-N12-N13-H25 33°; C2 on C3 equatorial; B8 on C7 equatorial; N12 on C11 equatorial, 5.31

### N#C[C@@H]1NCC[C@@H]1Cc1cccc2c1CC[C@@H](B(O)O)N2

- 1: C6-C7-C8-C9 -176°; C7-C8-C9-C10 -53°; C16-C17-B18-O19 103°; C17-B18-O19-H39 -4°; C17-B18-O20-H40 178°, 0.00
- 2: C6-C7-C8-C9 60°; C7-C8-C9-C10 69°; C16-C17-B18-O19 -83°; C17-B18-O19-H39 -4°; C17-B18-O20-H40 0°, 1.54
- 3: C6-C7-C8-C9 177°; C7-C8-C9-C10 94°; C16-C17-B18-O19 -38°; C17-B18-O19-H39 -176°; C17-B18-O20-H40 179°, 1.98
- 4: C6-C7-C8-C9 66°; C7-C8-C9-C10 -101°; C16-C17-B18-O19 -38°; C17-B18-O19-H39 -176°; C17-B18-O20-H40 179°, 4.49
- 5: C6-C7-C8-C9 61°; C7-C8-C9-C10 -102°; C16-C17-B18-O19 -39°; C17-B18-O19-H39 -177°; C17-B18-O20-H40 179°, 4.50